Conformers (calculated, gas phase, atoms numbered as in the SMILES, hydrogens last, ±0.4 kJ/mol)

**O=C(Cn1nc2cnc(F)cc2n1)[C@@H]1CC[C@@H]2CCSCC[C@H]21**

{"conformer": "1", "shape": "O1-C2-C3-N4 -177°; C2-C3-N4-N5 76°; O1-C2-C14-C15 5°", "relative_energy_kj_per_mol": 0.00}
{"conformer": "2", "shape": "O1-C2-C3-N4 -146°; C2-C3-N4-N5 -114°; O1-C2-C14-C15 15°", "relative_energy_kj_per_mol": 3.82}
{"conformer": "3", "shape": "O1-C2-C3-N4 165°; C2-C3-N4-N5 94°; O1-C2-C14-C15 94°", "relative_energy_kj_per_mol": 4.62}
{"conformer": "4", "shape": "O1-C2-C3-N4 -159°; C2-C3-N4-N5 90°; O1-C2-C14-C15 92°", "relative_energy_kj_per_mol": 6.11}
{"conformer": "5", "shape": "O1-C2-C3-N4 10°; C2-C3-N4-N5 82°; O1-C2-C14-C15 12°", "relative_energy_kj_per_mol": 6.15}

**O=C(Cn1nc2cnc(F)cc2n1)[C@@H]1CC[C@H]2CCSCC[C@@H]21**

{"conformer": "1", "shape": "O1-C2-C3-N4 163°; C2-C3-N4-N5 -95°; O1-C2-C14-C15 16°", "relative_energy_kj_per_mol": 0.00}
{"conformer": "2", "shape": "O1-C2-C3-N4 163°; C2-C3-N4-N5 83°; O1-C2-C14-C15 19°", "relative_energy_kj_per_mol": 0.66}
{"conformer": "3", "shape": "O1-C2-C3-N4 11°; C2-C3-N4-N5 -89°; O1-C2-C14-C15 25°", "relative_energy_kj_per_mol": 7.43}
{"conformer": "4", "shape": "O1-C2-C3-N4 15°; C2-C3-N4-N5 -92°; O1-C2-C14-C15 24°", "relative_energy_kj_per_mol": 10.49}
{"conformer": "5", "shape": "O1-C2-C3-N4 13°; C2-C3-N4-N5 81°; O1-C2-C14-C15 24°", "relative_energy_kj_per_mol": 11.04}

**O=C(Cn1nc2cnc(F)cc2n1)[C@@H]1CC[C@H]2CCSCC[C@H]21**

{"conformer": "1", "shape": "O1-C2-C3-N4 174°; C2-C3-N4-N5 83°; O1-C2-C14-C15 20°", "relative_energy_kj_per_mol": 0.00}
{"conformer": "2", "shape": "O1-C2-C3-N4 153°; C2-C3-N4-N5 -74°; O1-C2-C14-C15 100°", "relative_energy_kj_per_mol": 1.85}
{"conformer": "3", "shape": "O1-C2-C3-N4 151°; C2-C3-N4-N5 104°; O1-C2-C14-C15 71°", "relative_energy_kj_per_mol": 2.87}
{"conformer": "4", "shape": "O1-C2-C3-N4 129°; C2-C3-N4-N5 94°; O1-C2-C14-C15 60°", "relative_energy_kj_per_mol": 4.50}
{"conformer": "5", "shape": "O1-C2-C3-N4 -1°; C2-C3-N4-N5 86°; O1-C2-C14-C15 76°", "relative_energy_kj_per_mol": 6.08}

**CC(=O)OCC(O)(O)S**

{"conformer": "1", "shape": "C1-C2-O4-C5 176°; C2-O4-C5-C6 86°; O4-C5-C6-O7 -58°; C5-C6-O7-H15 -22°; C5-C6-O8-H16 178°; hydrogen bond O7-H···O3 1.95 Å", "relative_energy_kj_per_mol": 0.00}
{"conformer": "2", "shape": "C1-C2-O4-C5 -174°; C2-O4-C5-C6 -74°; O4-C5-C6-O7 82°; C5-C6-O7-H15 -31°; C5-C6-O8-H16 179°; hydrogen bond O7-H···O3 1.79 Å", "relative_energy_kj_per_mol": 0.82}
{"conformer": "3", "shape": "C1-C2-O4-C5 -175°; C2-O4-C5-C6 -88°; O4-C5-C6-O7 179°; C5-C6-O7-H15 -176°; C5-C6-O8-H16 27°; hydrogen bond O8-H···O3 1.99 Å", "relative_energy_kj_per_mol": 1.27}
{"conformer": "4", "shape": "C1-C2-O4-C5 179°; C2-O4-C5-C6 -178°; O4-C5-C6-O7 -53°; C5-C6-O7-H15 48°; C5-C6-O8-H16 -177°", "relative_energy_kj_per_mol": 6.27}
{"conformer": "5", "shape": "C1-C2-O4-C5 -180°; C2-O4-C5-C6 176°; O4-C5-C6-O7 -65°; C5-C6-O7-H15 167°; C5-C6-O8-H16 76°", "relative_energy_kj_per_mol": 9.94}

**CCCOC(=O)[C@@H](N)NC(C)=O**

{"conformer": "1", "shape": "C1-C2-C3-O4 58°; C2-C3-O4-C5 81°; C3-O4-C5-O6 4°; O4-C5-C7-N8 60°; C5-C7-N8-H21 -63°", "relative_energy_kj_per_mol": 0.00}
{"conformer": "2", "shape": "C1-C2-C3-O4 63°; C2-C3-O4-C5 -177°; C3-O4-C5-O6 1°; O4-C5-C7-N8 60°; C5-C7-N8-H21 -61°", "relative_energy_kj_per_mol": 0.47}
{"conformer": "3", "shape": "C1-C2-C3-O4 59°; C2-C3-O4-C5 85°; C3-O4-C5-O6 7°; O4-C5-C7-N8 -139°; C5-C7-N8-H21 -37°", "relative_energy_kj_per_mol": 5.61}
{"conformer": "4", "shape": "C1-C2-C3-O4 -178°; C2-C3-O4-C5 -82°; C3-O4-C5-O6 -1°; O4-C5-C7-N8 63°; C5-C7-N8-H21 -53°", "relative_energy_kj_per_mol": 8.90}
{"conformer": "5", "shape": "C1-C2-C3-O4 -180°; C2-C3-O4-C5 -177°; C3-O4-C5-O6 0°; O4-C5-C7-N8 64°; C5-C7-N8-H21 -171°", "relative_energy_kj_per_mol": 9.97}

**O=C/C=N/CF**

{"conformer": "1", "shape": "O1-C2-C3-N4 -180°; C3-N4-C5-F6 0°", "relative_energy_kj_per_mol": 0.00}
{"conformer": "2", "shape": "O1-C2-C3-N4 180°; C3-N4-C5-F6 -180°", "relative_energy_kj_per_mol": 16.05}